Geometry, computed (isolated molecules, Å, at the energy minimum):

**C=C(C)C(=N)COc1ccccc1, C11H13NO**

26
C=C(C)C(=N)COc1ccccc1 C11H13NO
C 2.51 -2.18 0.81
C 2.92 -0.97 0.42
C 4.37 -0.60 0.35
C 1.96 0.08 0.03
N 2.40 1.22 -0.34
C 0.49 -0.26 0.09
O -0.25 0.88 -0.31
C -1.61 0.77 -0.31
C -2.31 -0.37 0.04
C -3.70 -0.36 0.00
C -4.39 0.78 -0.38
C -3.68 1.92 -0.74
C -2.30 1.92 -0.71
H 1.47 -2.46 0.86
H 3.23 -2.94 1.09
H 4.58 0.25 0.99
H 4.99 -1.44 0.65
H 4.64 -0.30 -0.66
H 1.62 1.83 -0.57
H 0.22 -0.54 1.11
H 0.28 -1.10 -0.57
H -1.79 -1.27 0.35
H -4.24 -1.25 0.28
H -5.47 0.78 -0.41
H -4.21 2.81 -1.04
H -1.73 2.80 -0.98

Rotational constants (GHz): 2.509, 0.339, 0.300

**C#C[C@]1(CB(O)O)CC[C@H]2CCCC[C@@H]2S1, C12H19BO2S**

35
C#C[C@]1(CB(O)O)CC[C@H]2CCCC[C@@H]2S1 C12H19BO2S
C -0.36 -3.23 1.51
C 0.30 -2.25 1.28
C 1.11 -1.05 1.04
C 2.54 -1.29 1.57
B 3.54 -0.06 1.54
O 4.34 0.12 2.62
O 3.66 0.81 0.50
C 0.47 0.17 1.71
C -1.00 0.38 1.34
C -1.33 0.14 -0.14
C -2.54 0.98 -0.55
C -2.91 0.82 -2.02
C -1.71 1.16 -2.90
C -0.52 0.29 -2.54
C -0.15 0.43 -1.06
S 1.22 -0.74 -0.77
H -0.94 -4.10 1.70
H 2.45 -1.65 2.60
H 2.98 -2.12 1.01
H 4.95 0.85 2.49
H 3.04 0.57 -0.21
H 1.06 1.04 1.43
H 0.56 0.05 2.79
H -1.27 1.41 1.60
H -1.62 -0.27 1.94
H -1.58 -0.92 -0.28
H -3.38 0.72 0.10
H -2.31 2.03 -0.36
H -3.21 -0.22 -2.21
H -3.76 1.44 -2.26
H -1.46 2.22 -2.76
H -1.96 1.03 -3.95
H 0.34 0.54 -3.16
H -0.77 -0.76 -2.73
H 0.21 1.44 -0.88

Rotational constants (GHz): 0.830, 0.309, 0.274